Reaction enthalpies from bond strengths (calculated, gas phase, 298.15 K, bond dissociation enthalpies in kJ/mol, ±3 kJ/mol)

CC(=O)NC(Oc1cc(F)cs1)C(C)C + Cl (hydrogen chloride) → CC(=O)NC(Oc1scc(F)c1Cl)C(C)C + [H][H] (hydrogen): ΔH 80.7 kJ/mol
  broken: C-H in CC(=O)NC(Oc1cc(F)cs1)C(C)C 499.1, Cl-H in Cl (hydrogen chloride) 431.1
  formed: C-Cl in CC(=O)NC(Oc1scc(F)c1Cl)C(C)C 414.1, H-H in [H][H] (hydrogen) 435.4